Enthalpies of homolysis of CN(C)c1cc(Cc2ccccc2)no1 (computed, gas phase, 298.15 K, ±0.6 kcal/mol):

bond  radicals formed                                   enthalpy of homolysis (kcal/mol)
C-N   methyl radical, [CH3] + C[N]c1cc(Cc2ccccc2)no1    68.8
C-H   CN(C)c1cc([CH]c2ccccc2)no1 + hydrogen atom, [H]   84.5
C-H   [CH2]N(C)c1cc(Cc2ccccc2)no1 + hydrogen atom, [H]  92.8
C-C   [CH2]c1cc(N(C)C)on1 + phenyl radical, [c]1ccccc1  94.3
C-C   CN(C)c1c[c]no1 + benzyl radical, [CH2]c1ccccc1    96.2
C-N   C[N]C + [c]1cc(Cc2ccccc2)no1                      105.4
C-H   CN(C)c1cc(Cc2c[c]ccc2)no1 + hydrogen atom, [H]    112.5
C-H   CN(C)c1cc(Cc2[c]cccc2)no1 + hydrogen atom, [H]    112.6
C-H   CN(C)c1cc(Cc2cc[c]cc2)no1 + hydrogen atom, [H]    112.8
C-H   CN(C)c1[c]c(Cc2ccccc2)no1 + hydrogen atom, [H]    121.4